## Reaction enthalpies from bond strengths (computed, gas phase, 298.15 K, bond dissociation enthalpies in kJ/mol, ±3 kJ/mol)

CC(=O)c1cccc(N(C)C)c1CO + hydrogen sulfide (S) → OCS + CC(=O)c1cccc(N(C)C)c1
Broken: C-C in CC(=O)c1cccc(N(C)C)c1CO 403.9, S-H in hydrogen sulfide (S) 380.5
Formed: C-S in OCS 304.6, C-H in CC(=O)c1cccc(N(C)C)c1 464.4
ΔH = 784.4 - 769.0 = 15.4 kJ/mol